Tautomers (computed, gas phase, 298.15 K, machine-learned potential, ±1.9 kJ/mol):

| tautomer A | tautomer B | ΔH (A to B) (kJ/mol) | ΔG (A to B) (kJ/mol) |
| --- | --- | --- | --- |
| CC(=O)NCC(O)CCO | C=C(O)NCC(O)CCO | 109.9 | 110.8 |
| CC(=O)NCC(O)CCO | CC(O)=NCC(O)CCO | 54.5 | 53.2 |
| CC(=O)OC=[N+]=[N-] | C=C(O)OC=[N+]=[N-] | 114.5 | 116.5 |
| CC(=O)CC=Cc1cccc(C)c1 | CC(=O)C=CCc1cccc(C)c1 | 1.0 | 2.4 |
| CC(=O)CC=Cc1cccc(C)c1 | CC(O)=CC=Cc1cccc(C)c1 | 20.3 | 21.6 |
| CC(=O)CC=Cc1cccc(C)c1 | C=C(O)CC=Cc1cccc(C)c1 | 46.9 | 49.0 |
| CC(=O)CC=Cc1cccc(C)c1 | C=C(O)C=CCc1cccc(C)c1 | 43.6 | 47.3 |
| O=CC1CCCCC1C=O | O=CC1CCCCC1=CO | 34.3 | 36.0 |
| O=CC1CCCCC1C=O | OC=C1CCCCC1=CO | 43.2 | 46.4 |
| CC(=O)NC1CC(=O)OC1=O | C=C(O)NC1CC(=O)OC1=O | 102.5 | 106.5 |
| CC(=O)NC1CC(=O)OC1=O | CC(O)=NC1C=C(O)OC1=O | 139.5 | 143.4 |
| CC(=O)NC1CC(=O)OC1=O | C=C(O)Nc1cc(O)oc1O | 246.2 | 250.5 |
| CC(=O)NC1CC(=O)OC1=O | CC(O)=Nc1cc(O)oc1O | 191.5 | 192.0 |
| CC(=O)c1ncc(N)cn1 | CC(O)=C1N=CC(=N)C=N1 | 70.6 | 73.9 |
| CC(=O)c1ncc(N)cn1 | C=C(O)C1N=CC(=N)C=N1 | 158.0 | 161.4 |
| CC(=O)c1ncc(N)cn1 | C=C(O)c1ncc(N)cn1 | 20.3 | 24.0 |
| CC(=O)c1ncc(N)cn1 | CC(=O)C1N=CC(=N)C=N1 | 116.6 | 116.7 |
| CC(=O)C=CCF | C=C(O)C=CCF | 43.3 | 45.6 |
| CC(=O)NCC(=O)OCO | CC(=O)NC=C(O)OCO | 101.1 | 103.0 |
| CC(=O)NCC(=O)OCO | CC(O)=NCC(=O)OCO | 56.6 | 63.2 |
| CC(=O)NCC(=O)OCO | CC(O)=NC=C(O)OCO | 139.6 | 143.9 |
| CC(=O)NCC(=O)OCO | C=C(O)NCC(=O)OCO | 103.3 | 107.1 |
| NC(=O)C1(NO)CC1O | N=C(O)C1(NO)CC1O | 60.2 | 60.6 |
| CC(=O)OC1CCCC(S(C)(=O)=O)N1 | C=C(O)OC1CCCC(S(C)(=O)=O)N1 | 115.7 | 118.4 |
| CCCC(=O)OCN(C)C | CCC=C(O)OCN(C)C | 108.1 | 108.6 |
| N#CC(CCl)C(=O)NC[N+](=O)[O-] | N#CC(CCl)C(O)=NC[N+](=O)[O-] | 63.8 | 66.0 |
| N#CC(CCl)C(=O)NC[N+](=O)[O-] | N#CC(CCl)=C(O)NC[N+](=O)[O-] | 55.2 | 55.6 |
| N#CC(CCl)C(=O)NC[N+](=O)[O-] | N#CC(CCl)=C(O)NC=[N+]([O-])O | 104.8 | 104.7 |
| N#CC(CCl)C(=O)NC[N+](=O)[O-] | N#CC(CCl)C(=O)NC=[N+]([O-])O | 48.1 | 46.8 |